Calculated positions (Å) and forces (eV/Å, ±0.009), one bond to hydrogen stretched or pressed. Atoms in the order of the SMILES, hydrogens last

molecule,bond,relaxed length (Å),length (Å),"force on H, away from its neighbour (eV/Å)",energy above the relaxed shape (eV)
C/C=C\C1CCC1,C4–H13,1.088,1.002,3.726,0.149
CCNC(=S)NC(N)=O,N6–H16,1.006,1.207,-4.982,0.616
FC/C=C\CCCl,C5–H13,1.088,1.306,-3.954,0.527
C=CO[C@H](/C=C/CCl)c1ccc(C)cc1,C2–H18,1.080,1.188,-2.806,0.168
C=CC[C@H](O)CC(=O)CC(C)=O,C11–H24,1.091,0.960,6.343,0.364
CN(/C=C/CCl)CO,C3–H12,1.085,1.412,-4.630,1.019
O/C=C/C=N/CO,C3–H10,1.082,1.407,-4.744,1.035

C/C=C\C1CCC1

C1: at (-0.892, -0.333, -2.675); force (0.013, 0.012, 0.020)
C2: at (-1.649, 0.049, -1.441); force (-0.028, 0.012, -0.024)
C3: at (-1.163, 0.186, -0.204); force (-0.037, 0.023, 0.108)
C4: at (0.237, -0.012, 0.254); force (-2.140, 1.011, 2.641)
C5: at (0.478, -0.919, 1.490); force (-0.038, 0.041, 0.039)
C6: at (1.573, 0.066, 1.952); force (-0.032, 0.000, -0.012)
C7: at (0.915, 1.133, 1.053); force (-0.035, 0.000, 0.049)
H8: at (0.157, -0.533, -2.476); force (0.015, 0.002, 0.011)
H9: at (-1.326, -1.224, -3.128); force (-0.001, -0.010, -0.009)
H10: at (-0.950, 0.463, -3.419); force (0.003, -0.010, 0.001)
H11: at (-2.708, 0.237, -1.584); force (0.007, 0.001, -0.001)
H12: at (-1.859, 0.476, 0.580); force (-0.007, -0.001, -0.026)
H13: at (0.837, -0.299, -0.495); force (2.225, -1.063, -2.793)
H14: at (0.750, -1.957, 1.310); force (0.006, -0.010, -0.006)
H15: at (-0.385, -0.886, 2.154); force (0.011, -0.011, 0.009)
H16: at (2.552, -0.223, 1.573); force (0.015, -0.006, -0.004)
H17: at (1.652, 0.274, 3.016); force (0.010, 0.001, 0.003)
H18: at (1.557, 1.819, 0.504); force (0.005, 0.010, -0.012)
H19: at (0.168, 1.706, 1.602); force (0.010, 0.001, 0.005)

CCNC(=S)NC(N)=O

C1: at (-1.411, -1.409, 2.013); force (-0.002, 0.002, -0.007)
C2: at (0.042, -1.420, 1.570); force (-0.009, -0.054, -0.028)
N3: at (0.317, -0.412, 0.562); force (0.015, 0.037, 0.042)
C4: at (0.094, -0.599, -0.733); force (-0.026, -0.014, -0.290)
S5: at (-0.468, -1.993, -1.445); force (-0.010, -0.028, -0.001)
N6: at (0.370, 0.490, -1.562); force (-0.675, -0.880, -4.474)
C7: at (0.817, 1.744, -1.202); force (-0.026, -0.013, -0.228)
N8: at (0.977, 2.595, -2.260); force (0.027, 0.041, 0.020)
O9: at (1.083, 2.072, -0.058); force (0.005, -0.011, 0.082)
H10: at (-1.679, -0.441, 2.436); force (-0.003, 0.002, 0.006)
H11: at (-2.060, -1.614, 1.165); force (0.002, 0.001, -0.004)
H12: at (-1.579, -2.174, 2.770); force (0.003, -0.005, 0.008)
H13: at (0.305, -2.390, 1.151); force (-0.009, 0.031, 0.011)
H14: at (0.705, -1.216, 2.410); force (0.010, 0.010, 0.004)
H15: at (0.655, 0.507, 0.829); force (0.001, -0.004, -0.005)
H16: at (0.190, 0.232, -2.727); force (0.702, 0.885, 4.856)
H17: at (0.475, 2.436, -3.114); force (-0.004, -0.003, 0.011)
H18: at (1.137, 3.552, -2.003); force (-0.002, 0.000, -0.003)

FC/C=C\CCCl

F1: at (0.724, 1.738, 2.617); force (0.014, 0.002, -0.006)
C2: at (0.424, 1.486, 1.279); force (0.003, 0.020, 0.014)
C3: at (1.232, 0.331, 0.804); force (0.036, 0.010, -0.009)
C4: at (0.770, -0.749, 0.170); force (-0.196, 0.169, 0.125)
C5: at (-0.656, -1.029, -0.194); force (-2.104, 1.665, 1.917)
C6: at (-0.970, -0.701, -1.646); force (-0.137, 0.150, 0.192)
Cl7: at (-0.907, 1.061, -1.943); force (0.005, -0.012, -0.023)
H8: at (0.671, 2.388, 0.719); force (0.006, -0.006, -0.001)
H9: at (-0.646, 1.313, 1.205); force (0.017, 0.013, 0.009)
H10: at (2.297, 0.412, 0.990); force (-0.010, -0.002, 0.005)
H11: at (1.491, -1.492, -0.150); force (-0.024, -0.043, -0.014)
H12: at (-0.855, -2.095, -0.058); force (-0.119, 0.084, 0.112)
H13: at (-1.488, -0.380, 0.575); force (2.474, -2.014, -2.337)
H14: at (-0.252, -1.154, -2.324); force (0.037, -0.025, 0.021)
H15: at (-1.972, -1.020, -1.914); force (-0.002, -0.009, -0.004)

C=CO[C@H](/C=C/CCl)c1ccc(C)cc1

C1: at (-1.550, -1.870, -2.569); force (-0.002, -0.027, -0.118)
C2: at (-1.064, -0.738, -3.077); force (0.639, 0.324, -2.466)
O3: at (-0.812, 0.432, -2.436); force (0.018, -0.056, -0.174)
C4: at (-1.172, 0.504, -1.056); force (-0.018, -0.051, 0.046)
C5: at (-1.216, 1.972, -0.741); force (-0.027, 0.007, -0.045)
C6: at (-0.622, 2.554, 0.299); force (0.024, -0.001, 0.020)
C7: at (-0.735, 4.010, 0.572); force (-0.020, 0.006, -0.003)
Cl8: at (0.886, 4.782, 0.535); force (0.000, 0.006, 0.002)
C9: at (-0.229, -0.276, -0.174); force (-0.012, 0.028, -0.016)
C10: at (-0.707, -0.923, 0.961); force (-0.035, 0.006, 0.004)
C11: at (0.163, -1.591, 1.813); force (0.040, -0.022, 0.016)
C12: at (1.532, -1.635, 1.545); force (-0.028, -0.006, 0.004)
C13: at (2.466, -2.383, 2.455); force (0.008, 0.023, -0.015)
C14: at (2.001, -0.985, 0.405); force (0.014, -0.005, 0.005)
C15: at (1.134, -0.308, -0.446); force (0.007, -0.001, 0.001)
H16: at (-1.779, -2.010, -1.525); force (0.014, 0.024, 0.001)
H17: at (-1.704, -2.700, -3.240); force (0.003, -0.001, 0.007)
H18: at (-0.787, -0.635, -4.228); force (-0.657, -0.240, 2.717)
H19: at (-2.183, 0.092, -0.948); force (0.005, 0.010, 0.006)
H20: at (-1.796, 2.567, -1.440); force (0.013, -0.009, 0.015)
H21: at (-0.024, 1.972, 0.990); force (-0.004, 0.000, 0.001)
H22: at (-1.132, 4.208, 1.564); force (0.008, -0.001, -0.005)
H23: at (-1.344, 4.516, -0.171); force (0.007, -0.004, 0.001)
H24: at (-1.768, -0.904, 1.183); force (0.012, 0.002, -0.005)
H25: at (-0.224, -2.089, 2.693); force (0.001, 0.008, -0.012)
H26: at (3.504, -2.153, 2.225); force (-0.012, -0.007, 0.004)
H27: at (2.283, -2.129, 3.498); force (-0.002, -0.001, 0.004)
H28: at (2.329, -3.460, 2.350); force (0.005, -0.005, -0.001)
H29: at (3.059, -1.004, 0.180); force (-0.001, -0.003, 0.001)
H30: at (1.512, 0.194, -1.325); force (-0.002, -0.002, 0.003)

C=CC[C@H](O)CC(=O)CC(C)=O

C1: at (-0.450, 3.052, 2.078); force (-0.012, 0.012, 0.024)
C2: at (0.427, 2.816, 1.104); force (0.016, 0.007, 0.000)
C3: at (0.085, 2.767, -0.352); force (-0.007, 0.003, 0.022)
C4: at (0.364, 1.409, -0.977); force (-0.008, -0.010, -0.023)
O5: at (0.167, 1.552, -2.373); force (-0.004, 0.012, 0.017)
C6: at (-0.543, 0.331, -0.408); force (0.009, -0.010, 0.003)
C7: at (-0.291, -1.032, -0.993); force (-0.004, 0.023, 0.013)
O8: at (0.451, -1.223, -1.935); force (0.010, -0.009, -0.018)
C9: at (-0.974, -2.198, -0.301); force (-0.035, -0.026, -0.009)
C10: at (-0.005, -2.706, 0.761); force (0.099, 0.113, 0.071)
C11: at (0.965, -3.763, 0.319); force (3.034, 5.075, 1.143)
O12: at (-0.010, -2.232, 1.874); force (-0.027, -0.009, -0.023)
H13: at (-0.149, 3.076, 3.115); force (-0.001, -0.003, -0.016)
H14: at (-1.494, 3.236, 1.859); force (0.009, -0.006, -0.001)
H15: at (1.466, 2.640, 1.364); force (-0.012, -0.006, -0.008)
H16: at (-0.967, 3.018, -0.503); force (0.006, -0.002, -0.004)
H17: at (0.678, 3.499, -0.903); force (0.004, 0.002, -0.004)
H18: at (1.405, 1.130, -0.776); force (-0.001, 0.002, 0.002)
H19: at (0.408, 0.707, -2.764); force (0.005, -0.013, -0.008)
H20: at (-1.590, 0.585, -0.606); force (-0.002, 0.003, 0.000)
H21: at (-0.446, 0.255, 0.679); force (0.001, 0.001, -0.005)
H22: at (-1.178, -2.968, -1.042); force (0.003, 0.010, 0.009)
H23: at (-1.885, -1.872, 0.194); force (0.002, -0.003, -0.006)
H24: at (0.484, -4.573, 0.134); force (-3.172, -5.355, -1.223)
H25: at (1.443, -3.454, -0.612); force (0.049, 0.092, 0.048)
H26: at (1.705, -3.942, 1.092); force (0.039, 0.096, -0.003)

CN(/C=C/CCl)CO

C1: at (1.557, 0.886, 0.641); force (0.072, 0.026, -0.107)
N2: at (0.198, 0.482, 0.932); force (-0.534, -0.179, 0.091)
C3: at (-0.610, 0.141, -0.134); force (-3.316, -1.261, 1.071)
C4: at (-0.320, 0.262, -1.439); force (-0.470, -0.157, 0.103)
C5: at (-1.328, -0.065, -2.474); force (0.014, 0.021, -0.058)
Cl6: at (-0.857, -1.534, -3.420); force (0.006, -0.007, -0.003)
C7: at (0.008, -0.267, 2.139); force (0.029, -0.061, 0.116)
O8: at (0.658, -1.526, 2.156); force (0.007, 0.042, 0.002)
H9: at (2.134, 0.089, 0.164); force (-0.020, 0.012, 0.006)
H10: at (2.046, 1.160, 1.572); force (-0.021, -0.008, 0.004)
H11: at (1.545, 1.753, -0.018); force (-0.003, -0.010, 0.008)
H12: at (-1.883, -0.334, 0.249); force (4.172, 1.566, -1.255)
H13: at (0.653, 0.590, -1.775); force (0.019, -0.017, 0.073)
H14: at (-1.440, 0.718, -3.217); force (0.008, 0.003, -0.006)
H15: at (-2.297, -0.287, -2.035); force (0.017, 0.009, 0.020)
H16: at (-1.065, -0.380, 2.300); force (0.025, 0.018, -0.034)
H17: at (0.441, 0.283, 2.971); force (0.021, 0.008, -0.010)
H18: at (0.266, -2.078, 1.476); force (-0.027, -0.002, -0.020)

O/C=C/C=N/CO

O1: at (0.344, 3.368, -1.436); force (-0.031, -0.020, -0.111)
C2: at (0.160, 2.038, -1.312); force (0.119, 0.314, 0.288)
C3: at (0.271, 1.322, -0.186); force (0.950, 1.695, 3.489)
C4: at (0.042, -0.108, -0.194); force (0.096, 0.090, 0.427)
N5: at (0.140, -0.813, 0.863); force (-0.010, -0.031, -0.012)
C6: at (-0.108, -2.230, 0.729); force (0.018, -0.020, -0.043)
O7: at (-1.102, -2.637, 1.635); force (-0.016, -0.009, -0.015)
H8: at (0.564, 3.737, -0.576); force (0.010, -0.036, 0.069)
H9: at (-0.096, 1.583, -2.260); force (-0.002, -0.047, 0.043)
H10: at (0.607, 1.922, 1.041); force (-1.133, -2.004, -4.148)
H11: at (-0.223, -0.559, -1.158); force (0.007, 0.069, -0.020)
H12: at (-0.470, -2.504, -0.266); force (-0.002, -0.015, 0.012)
H13: at (0.835, -2.751, 0.923); force (-0.011, 0.008, -0.002)
H14: at (-0.887, -2.234, 2.479); force (0.006, 0.008, 0.021)